Enthalpies of homolysis (calculated, isolated molecules, 298.15 K, machine-learned potential, ±0.5 kcal/mol)

**COCNC(=O)OCCc1ccccc1**

bond	radicals formed	enthalpy of homolysis (kcal/mol)
C-C	[CH2]OC(=O)NCOC + [CH2]c1ccccc1 (benzyl radical)	78.1
C-O	C[O] (methoxy radical) + [CH2]NC(=O)OCCc1ccccc1	83.6
C-O	[CH3] (methyl radical) + [O]CNC(=O)OCCc1ccccc1	84.7
C-O	COCNC([O])=O + [CH2]Cc1ccccc1	91.0
C-H	COCNC(=O)OC[CH]c1ccccc1 + [H] (hydrogen atom)	91.0
C-H	CO[CH]NC(=O)OCCc1ccccc1 + [H] (hydrogen atom)	96.4
C-H	[CH2]OCNC(=O)OCCc1ccccc1 + [H] (hydrogen atom)	96.9
C-N	[CH2]OC + [NH]C(=O)OCCc1ccccc1	97.0
C-H	COCNC(=O)O[CH]Cc1ccccc1 + [H] (hydrogen atom)	99.0
C-O	COCN[C]=O + [O]CCc1ccccc1	100.2
C-N	COC[NH] + O=[C]OCCc1ccccc1	102.9
C-C	[CH2]COC(=O)NCOC + [c]1ccccc1 (phenyl radical)	104.2
N-H	COC[N]C(=O)OCCc1ccccc1 + [H] (hydrogen atom)	109.5
C-H	COCNC(=O)OCCc1[c]cccc1 + [H] (hydrogen atom)	112.2
C-H	COCNC(=O)OCCc1c[c]ccc1 + [H] (hydrogen atom)	112.6
C-H	COCNC(=O)OCCc1cc[c]cc1 + [H] (hydrogen atom)	112.9

**CC(C)c1cc(C(C)C)[nH]n1**

bond	radicals formed	enthalpy of homolysis (kcal/mol)
C-C	C[CH]c1cc(C(C)C)n[nH]1 + [CH3] (methyl radical)	76.4
C-C	[CH3] (methyl radical) + C[CH]c1cc(C(C)C)[nH]n1	78.9
C-H	C[C](C)c1cc(C(C)C)n[nH]1 + [H] (hydrogen atom)	85.5
C-H	C[C](C)c1cc(C(C)C)[nH]n1 + [H] (hydrogen atom)	87.0
C-H	[CH2]C(C)c1cc(C(C)C)n[nH]1 + [H] (hydrogen atom)	101.6
N-H	CC(C)C1=CC(C(C)C)=N[N]1 + [H] (hydrogen atom)	101.6
C-H	[CH2]C(C)c1cc(C(C)C)[nH]n1 + [H] (hydrogen atom)	101.8
C-C	C[CH]C (isopropyl radical) + CC(C)c1c[c]n[nH]1	106.5
C-C	CC(C)c1c[c][nH]n1 + C[CH]C (isopropyl radical)	108.1
C-H	CC(C)c1[c]c(C(C)C)[nH]n1 + [H] (hydrogen atom)	119.7

**CN(C)c1cc(S(C)(=O)=O)cc(Cl)n1**

bond	radicals formed	enthalpy of homolysis (kcal/mol)
C-S	CN(C)c1cc([S](=O)=O)cc(Cl)n1 + [CH3] (methyl radical)	72.2
C-N	[CH3] (methyl radical) + C[N]c1cc(S(C)(=O)=O)cc(Cl)n1	76.6
C-S	CN(C)c1c[c]cc(Cl)n1 + C[S](=O)=O	81.0
C-H	[CH2]N(C)c1cc(S(C)(=O)=O)cc(Cl)n1 + [H] (hydrogen atom)	91.2
C-Cl	CN(C)c1cc(S(C)(=O)=O)c[c]n1 + [Cl] (chlorine atom)	92.6
C-N	C[N]C + CS(=O)(=O)c1c[c]nc(Cl)c1	100.2
C-H	[CH2]S(=O)(=O)c1cc(Cl)nc(N(C)C)c1 + [H] (hydrogen atom)	104.5
C-H	CN(C)c1[c]c(S(C)(=O)=O)cc(Cl)n1 + [H] (hydrogen atom)	114.1
C-H	CN(C)c1cc(S(C)(=O)=O)[c]c(Cl)n1 + [H] (hydrogen atom)	117.2

**COP(=O)(CNC(C)=O)OC**

bond	radicals formed	enthalpy of homolysis (kcal/mol)
C-P	CO[P](=O)OC + [CH2]NC(C)=O	84.7
C-H	COP(=O)([CH]NC(C)=O)OC + [H] (hydrogen atom)	89.1
C-C	COP(=O)(CN[C]=O)OC + [CH3] (methyl radical)	89.8
C-O	[CH3] (methyl radical) + COP([O])(=O)CNC(C)=O	92.2
C-N	[CH2]P(=O)(OC)OC + CC([NH])=O	95.3
C-N	COP(=O)(C[NH])OC + C[C]=O (acetyl radical)	97.0
C-H	[CH2]C(=O)NCP(=O)(OC)OC + [H] (hydrogen atom)	98.6
C-H	[CH2]OP(=O)(CNC(C)=O)OC + [H] (hydrogen atom)	100.0
N-H	COP(=O)(C[N]C(C)=O)OC + [H] (hydrogen atom)	107.2
O-P	C[O] (methoxy radical) + CO[P](=O)CNC(C)=O	111.4

**C=C(C)CCCC=O**

bond	radicals formed	enthalpy of homolysis (kcal/mol)
C-C	[CH2]C(=C)C + [CH2]CC=O	76.1
C-C	[CH2]CC(=C)C + [CH2]C=O	83.0
C-C	[CH2]CCC(=C)C + [CH]=O (formyl radical)	83.8
C-H	C=C(C)[CH]CCC=O + [H] (hydrogen atom)	87.0
C-H	[CH2]C(=C)CCCC=O + [H] (hydrogen atom)	88.3
C-H	C=C(C)CCC[C]=O + [H] (hydrogen atom)	89.0
C-H	C=C(C)CC[CH]C=O + [H] (hydrogen atom)	90.0
C-C	C=[C]C + [CH2]CCC=O	98.4
C-C	C=[C]CCCC=O + [CH3] (methyl radical)	98.8
C-H	C=C(C)C[CH]CC=O + [H] (hydrogen atom)	98.9
C-H	[CH]=C(C)CCCC=O + [H] (hydrogen atom)	111.8

**FC1C=C1**

bond	radicals formed	enthalpy of homolysis (kcal/mol)
C-H	F[C]1C=C1 + [H] (hydrogen atom)	105.1
C-H	FC1[C]=C1 + [H] (hydrogen atom)	109.4
C-F	[F] (fluorine atom) + [CH]1C=C1	119.4

**CC(C)N1CCN(C)CC1**

bond	radicals formed	enthalpy of homolysis (kcal/mol)
C-N	C[CH]C (isopropyl radical) + CN1CC[N]CC1	78.8
C-N	CC(C)N1CC[N]CC1 + [CH3] (methyl radical)	80.8
C-C	[CH3] (methyl radical) + C[CH]N1CCN(C)CC1	81.0
C-H	C[C](C)N1CCN(C)CC1 + [H] (hydrogen atom)	92.0
C-H	CC(C)N1[CH]CN(C)CC1 + [H] (hydrogen atom)	92.0
C-H	[CH2]N1CCN(C(C)C)CC1 + [H] (hydrogen atom)	92.8
C-H	CC(C)N1C[CH]N(C)CC1 + [H] (hydrogen atom)	93.2
C-H	[CH2]C(C)N1CCN(C)CC1 + [H] (hydrogen atom)	101.3

**C=CC=C(Cl)C(=O)S**

bond	radicals formed	enthalpy of homolysis (kcal/mol)
C-S	C=CC=C(Cl)[C]=O + [SH] (sulfanyl radical)	73.4
S-H	C=CC=C(Cl)C(=O)[S] + [H] (hydrogen atom)	87.5
C-C	C=CC=[C]Cl + O=[C]S	91.2
C-Cl	C=CC=[C]C(=O)S + [Cl] (chlorine atom)	95.4
C-H	C=[C]C=C(Cl)C(=O)S + [H] (hydrogen atom)	96.6
C-H	C=C[C]=C(Cl)C(=O)S + [H] (hydrogen atom)	104.5
C-H	[CH]=CC=C(Cl)C(=O)S + [H] (hydrogen atom)	112.2
C-C	[CH]=C (vinyl radical) + [CH]=C(Cl)C(=O)S	120.7